**Computed enthalpies of homolysis of CN(C)CC=CCC=O (isolated molecules, 298.15 K, ±2 kJ/mol)**

bond: radicals formed | enthalpy of homolysis (kJ/mol)
C-H: CN(C)CC=[C]CC=O + hydrogen atom ([H]) | 458.0
C-H: CN(C)C[C]=CCC=O + hydrogen atom ([H]) | 457.8
C-C: [CH]=CCN(C)C + [CH2]C=O | 393.7
C-C: [CH2]N(C)C + [CH]=CCC=O | 390.9
C-H: [CH2]N(C)CC=CCC=O + hydrogen atom ([H]) | 387.3
C-H: CN(C)CC=CC[C]=O + hydrogen atom ([H]) | 372.7
C-H: CN(C)[CH]C=CCC=O + hydrogen atom ([H]) | 341.4
C-N: methyl radical ([CH3]) + C[N]CC=CCC=O | 332.9
C-H: CN(C)CC=C[CH]C=O + hydrogen atom ([H]) | 332.5
C-C: [CH2]C=CCN(C)C + formyl radical ([CH]=O) | 287.6
C-N: C[N]C + [CH2]C=CCC=O | 274.0